Calculated positions (Å) and forces (kJ/mol/Å, ±0.9), a distorted molecule. Atoms in the order of the SMILES, hydrogens last

**C=CC[C@H]1C[C@H]1/C=C/N(C)C**

Energy above the relaxed shape: 176.2 kJ/mol

28
positions, forces
C 2.055 -1.833 1.975 149.4 115.8 166.0
C 1.035 -1.180 2.566 22.7 47.6 -65.1
C -0.431 -1.157 1.999 146.8 221.9 753.9
C -0.685 -2.075 1.012 -159.9 194.8 -445.8
C -1.845 -1.862 0.101 -14.0 328.2 17.6
C -0.436 -1.591 -0.408 28.0 -243.0 -202.4
C 0.136 -0.279 -0.780 168.0 -73.3 113.3
C -0.641 0.770 -0.997 -92.3 227.4 -144.2
N -0.193 2.102 -1.217 18.2 -44.2 103.7
C 1.268 2.332 -1.137 -289.3 -192.9 -251.7
C -0.903 2.914 -2.224 -51.2 -275.5 60.9
H 3.148 -1.734 2.328 -192.9 -18.2 -29.8
H 1.937 -2.422 1.116 -31.4 -67.1 -102.6
H 1.283 -0.540 3.451 -54.0 -59.0 -82.6
H -0.703 -0.102 1.899 -2.5 -27.2 -72.4
H -1.006 -1.433 2.985 46.1 33.1 -151.2
H -0.400 -3.004 1.151 117.2 -423.8 90.6
H -2.364 -2.663 -0.313 -67.6 -116.6 -49.1
H -2.482 -0.920 0.269 94.4 -160.7 -3.8
H -0.096 -2.442 -1.137 -46.3 146.9 143.2
H 1.279 -0.188 -0.685 -187.9 -8.0 -25.1
H -1.753 0.664 -1.137 123.8 4.4 33.7
H 1.706 1.966 -0.300 80.0 -98.8 278.7
H 1.714 1.788 -1.947 62.1 -11.3 -75.6
H 1.431 3.327 -1.233 57.5 285.4 -28.2
H -0.649 3.925 -2.059 -0.5 108.4 -1.6
H -0.612 2.565 -3.234 -25.9 42.6 14.0
H -1.994 2.688 -2.045 101.7 62.4 -44.6